Electron affinities of radicals (calculated, isolated molecules, 298.15 K, from a machine-learned potential, ±0.5 kcal/mol)

radical	anion	electron affinity (kcal/mol)
CN(C)c1cc(C[O])oc1O	CN(C)c1cc(C[O-])oc1O	50.2
CN(C)c1cc(CO)oc1[O]	CN(C)c1cc(CO)oc1[O-]	34.4